Bond lengths and angles (computed, gas phase, atoms numbered as in the SMILES, hydrogens last):

N[C@H]1C[C@@H](C(=O)O)CN1

bond: length (Å)
N1-C2: 1.467
C2-C3: 1.530
C3-C4: 1.545
C4-C5: 1.519
C5=O6: 1.203
C5-O7: 1.339
C4-C8: 1.557
C8-N9: 1.472
N9-C2: 1.452
N1-H10: 1.012
N1-H11: 1.012
C2-H12: 1.092
C3-H13: 1.090
C3-H14: 1.089
C4-H15: 1.086
O7-H16: 0.987
C8-H17: 1.089
C8-H18: 1.087
N9-H19: 1.011

angle: value (degrees)
N1-C2-C3: 108.8
N1-C2-N9: 106.9
C3-C2-N9: 105.9
C2-C3-C4: 103.9
C3-C4-C5: 113.6
C3-C4-C8: 104.0
C5-C4-C8: 111.9
C4-C5-O6: 122.7
C4-C5-O7: 116.1
O6-C5-O7: 121.2
C4-C8-N9: 107.6
C8-N9-C2: 105.9

N[C@H]1C[C@H](C(F)(F)F)[C@H]2[C@@H]3CN[C@@H]3[C@]2(CCO)C1

bond: length (Å)
N1-C2: 1.478
C2-C3: 1.549
C3-C4: 1.544
C4-C5: 1.506
C5-F6: 1.341
C5-F7: 1.341
C5-F8: 1.342
C4-C9: 1.509
C9-C10: 1.554
C10-C11: 1.533
C11-N12: 1.488
N12-C13: 1.481
C13-C14: 1.553
C14-C15: 1.535
C15-C16: 1.523
C16-O17: 1.418
C14-C18: 1.516
C18-C2: 1.548
C14-C9: 1.536
C13-C10: 1.569
N1-H19: 1.013
N1-H20: 1.014
C2-H21: 1.095
C3-H22: 1.092
C3-H23: 1.092
C4-H24: 1.090
C9-H25: 1.094
C10-H26: 1.084
C11-H27: 1.091
C11-H28: 1.092
N12-H29: 1.009
C13-H30: 1.090
C15-H31: 1.090
C15-H32: 1.094
C16-H33: 1.093
C16-H34: 1.094
O17-H35: 0.966
C18-H36: 1.091
C18-H37: 1.093

angle: value (degrees)
N1-C2-C3: 110.0
N1-C2-C18: 109.5
C3-C2-C18: 115.9
C2-C3-C4: 117.6
C3-C4-C5: 110.7
C3-C4-C9: 103.9
C5-C4-C9: 113.0
C4-C5-F6: 111.1
C4-C5-F7: 112.7
C4-C5-F8: 112.0
F6-C5-F7: 106.9
F6-C5-F8: 107.0
F7-C5-F8: 106.9
C4-C9-C10: 134.3

N[C@H]1C[C@H](C(F)(F)F)[C@@H]2[C@H]3CN[C@H]3[C@]2(CCO)C1

bond: length (Å)
N1-C2: 1.464
C2-C3: 1.535
C3-C4: 1.535
C4-C5: 1.509
C5-F6: 1.342
C5-F7: 1.340
C5-F8: 1.340
C4-C9: 1.521
C9-C10: 1.550
C10-C11: 1.535
C11-N12: 1.496
N12-C13: 1.490
C13-C14: 1.552
C14-C15: 1.520
C15-C16: 1.518
C16-O17: 1.420
C14-C18: 1.528
C18-C2: 1.523
C14-C9: 1.564
C13-C10: 1.555
N1-H19: 1.013
N1-H20: 1.013
C2-H21: 1.096
C3-H22: 1.091
C3-H23: 1.090
C4-H24: 1.093
C9-H25: 1.092
C10-H26: 1.085
C11-H27: 1.090
C11-H28: 1.090
N12-H29: 1.011
C13-H30: 1.088
C15-H31: 1.095
C15-H32: 1.093
C16-H33: 1.090
C16-H34: 1.094
O17-H35: 0.964
C18-H36: 1.095
C18-H37: 1.094

angle: value (degrees)
N1-C2-C3: 108.6
N1-C2-C18: 108.9
C3-C2-C18: 111.7
C2-C3-C4: 113.0
C3-C4-C5: 110.7
C3-C4-C9: 113.6
C5-C4-C9: 111.5
C4-C5-F6: 112.4
C4-C5-F7: 111.7
C4-C5-F8: 111.8
F6-C5-F7: 106.8
F6-C5-F8: 106.8
F7-C5-F8: 106.9
C4-C9-C10: 119.3

N[C@H]1C[C@H](C(F)(F)F)C[C@H]2CCC[C@H]21

bond: length (Å)
N1-C2: 1.467
C2-C3: 1.525
C3-C4: 1.527
C4-C5: 1.506
C5-F6: 1.343
C5-F7: 1.340
C5-F8: 1.342
C4-C9: 1.527
C9-C10: 1.525
C10-C11: 1.532
C11-C12: 1.542
C12-C13: 1.550
C13-C14: 1.535
C14-C2: 1.534
C14-C10: 1.537
N1-H15: 1.013
N1-H16: 1.012
C2-H17: 1.098
C3-H18: 1.091
C3-H19: 1.093
C4-H20: 1.091
C9-H21: 1.091
C9-H22: 1.093
C10-H23: 1.095
C11-H24: 1.090
C11-H25: 1.088
C12-H26: 1.089
C12-H27: 1.089
C13-H28: 1.092
C13-H29: 1.090
C14-H30: 1.093

angle: value (degrees)
N1-C2-C3: 108.3
N1-C2-C14: 112.2
C3-C2-C14: 110.3
C2-C3-C4: 110.6
C3-C4-C5: 110.9
C3-C4-C9: 110.4
C5-C4-C9: 110.9
C4-C5-F6: 112.5
C4-C5-F7: 111.9
C4-C5-F8: 111.8
F6-C5-F7: 106.8
F6-C5-F8: 106.7
F7-C5-F8: 106.8
C4-C9-C10: 111.8

N[C@H]1C[C@H](C(F)(F)F)C[C@H]2CCC[C@@H]21

bond: length (Å)
N1-C2: 1.463
C2-C3: 1.529
C3-C4: 1.535
C4-C5: 1.513
C5-F6: 1.341
C5-F7: 1.342
C5-F8: 1.342
C4-C9: 1.537
C9-C10: 1.517
C10-C11: 1.525
C11-C12: 1.548
C12-C13: 1.551
C13-C14: 1.527
C14-C2: 1.514
C14-C10: 1.524
N1-H15: 1.012
N1-H16: 1.013
C2-H17: 1.097
C3-H18: 1.092
C3-H19: 1.092
C4-H20: 1.092
C9-H21: 1.094
C9-H22: 1.090
C10-H23: 1.095
C11-H24: 1.093
C11-H25: 1.089
C12-H26: 1.088
C12-H27: 1.089
C13-H28: 1.089
C13-H29: 1.093
C14-H30: 1.098

angle: value (degrees)
N1-C2-C3: 107.9
N1-C2-C14: 110.3
C3-C2-C14: 108.8
C2-C3-C4: 115.2
C3-C4-C5: 112.5
C3-C4-C9: 112.3
C5-C4-C9: 112.5
C4-C5-F6: 111.3
C4-C5-F7: 111.2
C4-C5-F8: 114.1
F6-C5-F7: 106.7
F6-C5-F8: 106.6
F7-C5-F8: 106.5
C4-C9-C10: 112.0

N[C@H]1C[C@H](C(F)(F)F)C[C@@H]2CCC[C@@H]21

bond: length (Å)
N1-C2: 1.466
C2-C3: 1.526
C3-C4: 1.526
C4-C5: 1.506
C5-F6: 1.343
C5-F7: 1.340
C5-F8: 1.342
C4-C9: 1.525
C9-C10: 1.527
C10-C11: 1.528
C11-C12: 1.542
C12-C13: 1.547
C13-C14: 1.537
C14-C2: 1.525
C14-C10: 1.534
N1-H15: 1.012
N1-H16: 1.012
C2-H17: 1.098
C3-H18: 1.091
C3-H19: 1.091
C4-H20: 1.091
C9-H21: 1.094
C9-H22: 1.090
C10-H23: 1.091
C11-H24: 1.091
C11-H25: 1.090
C12-H26: 1.089
C12-H27: 1.088
C13-H28: 1.089
C13-H29: 1.091
C14-H30: 1.096

angle: value (degrees)
N1-C2-C3: 108.3
N1-C2-C14: 108.7
C3-C2-C14: 112.0
C2-C3-C4: 111.1
C3-C4-C5: 110.8
C3-C4-C9: 110.1
C5-C4-C9: 111.3
C4-C5-F6: 112.4
C4-C5-F7: 111.9
C4-C5-F8: 111.9
F6-C5-F7: 106.8
F6-C5-F8: 106.7
F7-C5-F8: 106.8
C4-C9-C10: 110.7